Conformers of N#Cc1ccc(C(=O)CC(=O)CCl)cc1 (computed, isolated molecules, atoms numbered as in the SMILES, hydrogens last, ±0.1 kcal/mol)

| conformer | shape | energy above the lowest (kcal/mol) |
| --- | --- | --- |
| 1 | C5-C6-C7-O8 3°; C6-C7-C9-C10 173°; C7-C9-C10-O11 120°; C9-C10-C12-Cl13 -30° | 0.00 |
| 2 | C5-C6-C7-O8 15°; C6-C7-C9-C10 -92°; C7-C9-C10-O11 96°; C9-C10-C12-Cl13 -69° | 0.60 |
| 3 | C5-C6-C7-O8 -172°; C6-C7-C9-C10 -81°; C7-C9-C10-O11 129°; C9-C10-C12-Cl13 89° | 1.59 |